# Conformers, calculated (isolated molecules, atoms numbered as in the SMILES, hydrogens last, ±0.4 kJ/mol)

## C1CCC[C@@H]2CCC[C@H]2CC1

conformer	shape	relative energy (kJ/mol)
1	differs in other angles	0.0
2	differs in other angles	2.6
3	differs in other angles	4.8
4	differs in other angles	5.6

## C1CCC[C@H]2CCC[C@H]2CC1

conformer	shape	relative energy (kJ/mol)
1	differs in other angles	0.0
2	differs in other angles	9.4
3	differs in other angles	14.5
4	differs in other angles	21.1

## C1CCC[C@H]2CCCC[C@H]2CC1

conformer	shape	relative energy (kJ/mol)
1	C4 on C5 equatorial; C11 on C10 axial	0.0
2	differs in other angles	16.2
3	C4 on C5 equatorial; C11 on C10 axial	17.3
4	differs in other angles	22.6
5	differs in other angles	30.4

## C1CCC[C@@H]2CCNCC[C@H]2CC1

conformer	shape	relative energy (kJ/mol)
1	differs in other angles	0.0
2	differs in other angles	1.2
3	differs in other angles	3.2
4	differs in other angles	5.0
5	differs in other angles	5.4

## C1CCC[C@H]2CCNCC[C@H]2CC1

conformer	shape	relative energy (kJ/mol)
1	differs in other angles	0.0
2	differs in other angles	1.4
3	differs in other angles	5.0
4	differs in other angles	7.9
5	differs in other angles	10.2

## C1CCC[C@@H]2CCSCC[C@H]2CC1

conformer	shape	relative energy (kJ/mol)
1	differs in other angles	0.0
2	differs in other angles	0.6
3	differs in other angles	1.7
4	differs in other angles	4.5
5	differs in other angles	5.7